Computed bond strengths (gas phase, 298.15 K, machine-learned potential, ±2 kJ/mol):

COC(=O)C1CCC=CC1c1ccncc1:

bond: radicals formed | bond dissociation enthalpy (kJ/mol)
- C-O: [CH3] (methyl radical) + [O]C(=O)C1CCC=CC1c1ccncc1 | 370
- C-O: C[O] (methoxy radical) + O=[C]C1CCC=CC1c1ccncc1 | 423
- C-C: CO[C]=O + [CH]1CCC=CC1c1ccncc1 | 393
- C-C: COC(=O)C1[CH]C=CCC1 + [c]1ccncc1 | 370
- C-H: [CH2]OC(=O)C1CCC=CC1c1ccncc1 + [H] (hydrogen atom) | 417
- C-H: COC(=O)[C]1CCC=CC1c1ccncc1 + [H] (hydrogen atom) | 383
- C-H: COC(=O)C1[CH]CC=CC1c1ccncc1 + [H] (hydrogen atom) | 419
- C-H: COC(=O)C1C[CH]C=CC1c1ccncc1 + [H] (hydrogen atom) | 352
- C-H: COC(=O)C1CC[C]=CC1c1ccncc1 + [H] (hydrogen atom) | 459
- C-H: COC(=O)C1CCC=[C]C1c1ccncc1 + [H] (hydrogen atom) | 462
- C-H: COC(=O)C1CCC=C[C]1c1ccncc1 + [H] (hydrogen atom) | 334
- C-H: COC(=O)C1CCC=CC1c1[c]cncc1 + [H] (hydrogen atom) | 474
- C-H: COC(=O)C1CCC=CC1c1c[c]ncc1 + [H] (hydrogen atom) | 449

COC1C=CCCC1:

- C-O: [CH3] (methyl radical) + [O]C1C=CCCC1 | 346
- C-O: C[O] (methoxy radical) + [CH]1C=CCCC1 | 294
- C-H: [CH2]OC1C=CCCC1 + [H] (hydrogen atom) | 399
- C-H: CO[C]1C=CCCC1 + [H] (hydrogen atom) | 330
- C-H: COC1[C]=CCCC1 + [H] (hydrogen atom) | 458
- C-H: COC1C=[C]CCC1 + [H] (hydrogen atom) | 457
- C-H: COC1C=C[CH]CC1 + [H] (hydrogen atom) | 351
- C-H: COC1C=CC[CH]C1 + [H] (hydrogen atom) | 413
- C-H: COC1[CH]CCC=C1 + [H] (hydrogen atom) | 417

COC1C=CCCC1[SiH3]:

- C-O: [CH3] (methyl radical) + [O]C1C=CCCC1[SiH3] | 351
- C-O: C[O] (methoxy radical) + [SiH3]C1[CH]C=CCC1 | 292
- C-Si: COC1[CH]CCC=C1 + [SiH3] | 354
- C-H: [CH2]OC1C=CCCC1[SiH3] + [H] (hydrogen atom) | 403
- C-H: CO[C]1C=CCCC1[SiH3] + [H] (hydrogen atom) | 330
- C-H: COC1[C]=CCCC1[SiH3] + [H] (hydrogen atom) | 455
- C-H: COC1C=[C]CCC1[SiH3] + [H] (hydrogen atom) | 454
- C-H: COC1C=C[CH]CC1[SiH3] + [H] (hydrogen atom) | 352
- C-H: COC1C=CC[CH]C1[SiH3] + [H] (hydrogen atom) | 411
- C-H: COC1C=CCC[C]1[SiH3] + [H] (hydrogen atom) | 399
- Si-H: COC1C=CCCC1[SiH2] + [H] (hydrogen atom) | 389

COC1CCC=CC1CC(C)=O:

- C-O: [CH3] (methyl radical) + CC(=O)CC1C=CCCC1[O] | 350
- C-O: C[O] (methoxy radical) + CC(=O)CC1[CH]CCC=C1 | 367
- C-C: COC1[CH]C=CCC1 + [CH2]C(C)=O | 295
- C-C: [CH2]C1C=CCCC1OC + C[C]=O (acetyl radical) | 356
- C-C: COC1CCC=CC1C[C]=O + [CH3] (methyl radical) | 356
- C-H: [CH2]OC1CCC=CC1CC(C)=O + [H] (hydrogen atom) | 401
- C-H: CO[C]1CCC=CC1CC(C)=O + [H] (hydrogen atom) | 403
- C-H: COC1[CH]CC=CC1CC(C)=O + [H] (hydrogen atom) | 414
- C-H: COC1C[CH]C=CC1CC(C)=O + [H] (hydrogen atom) | 353
- C-H: COC1CC[C]=CC1CC(C)=O + [H] (hydrogen atom) | 459
- C-H: COC1CCC=[C]C1CC(C)=O + [H] (hydrogen atom) | 457
- C-H: COC1CCC=C[C]1CC(C)=O + [H] (hydrogen atom) | 347
- C-H: COC1CCC=CC1[CH]C(C)=O + [H] (hydrogen atom) | 391
- C-H: [CH2]C(=O)CC1C=CCCC1OC + [H] (hydrogen atom) | 405

COC1CCC=CC1Cc1ccccc1:

- C-O: [CH3] (methyl radical) + [O]C1CCC=CC1Cc1ccccc1 | 350
- C-O: C[O] (methoxy radical) + [CH]1CCC=CC1Cc1ccccc1 | 364
- C-C: COC1[CH]C=CCC1 + [CH2]c1ccccc1 (benzyl radical) | 266
- C-C: [CH2]C1C=CCCC1OC + [c]1ccccc1 (phenyl radical) | 434
- C-H: [CH2]OC1CCC=CC1Cc1ccccc1 + [H] (hydrogen atom) | 399
- C-H: CO[C]1CCC=CC1Cc1ccccc1 + [H] (hydrogen atom) | 401
- C-H: COC1[CH]CC=CC1Cc1ccccc1 + [H] (hydrogen atom) | 416
- C-H: COC1C[CH]C=CC1Cc1ccccc1 + [H] (hydrogen atom) | 352
- C-H: COC1CC[C]=CC1Cc1ccccc1 + [H] (hydrogen atom) | 458
- C-H: COC1CCC=[C]C1Cc1ccccc1 + [H] (hydrogen atom) | 458
- C-H: COC1CCC=C[C]1Cc1ccccc1 + [H] (hydrogen atom) | 347
- C-H: COC1CCC=CC1[CH]c1ccccc1 + [H] (hydrogen atom) | 374
- C-H: COC1CCC=CC1Cc1[c]cccc1 + [H] (hydrogen atom) | 471
- C-H: COC1CCC=CC1Cc1c[c]ccc1 + [H] (hydrogen atom) | 470
- C-H: COC1CCC=CC1Cc1cc[c]cc1 + [H] (hydrogen atom) | 472

COC1CCC=CC1S:

- C-O: [CH3] (methyl radical) + [O]C1CCC=CC1S | 350
- C-O: C[O] (methoxy radical) + SC1[CH]CCC=C1 | 356
- C-S: COC1[CH]C=CCC1 + [SH] (sulfanyl radical) | 254
- C-H: [CH2]OC1CCC=CC1S + [H] (hydrogen atom) | 400
- C-H: CO[C]1CCC=CC1S + [H] (hydrogen atom) | 393
- C-H: COC1[CH]CC=CC1S + [H] (hydrogen atom) | 417
- C-H: COC1C[CH]C=CC1S + [H] (hydrogen atom) | 351
- C-H: COC1CC[C]=CC1S + [H] (hydrogen atom) | 460
- C-H: COC1CCC=[C]C1S + [H] (hydrogen atom) | 463
- C-H: COC1CCC=C[C]1S + [H] (hydrogen atom) | 338
- S-H: COC1CCC=CC1[S] + [H] (hydrogen atom) | 365